Reaction thermochemistry, computed (isolated molecules, 298.15 K, ±0.6 kcal/mol):

reaction	type	heat of reaction (kcal/mol)
C=C(CC(=O)O)C1CC1 + Cl → CC(Cl)(CC(=O)O)C1CC1	addition of hydrogen chloride to the C=C bond	-17.0
C=C(CC(=O)O)C1CC1 + CN → C=C(CC(=O)NC)C1CC1 + O	condensation of the acid with methylamine	-7.5
C=C(CC)C1CC1 + C → C=C(C)C1CC1 + CC	exchange of groups with methane	2.2
C=C(CC)C1CC1 + C=CC=C → CCC1(C2CC2)CC=CCC1	Diels-Alder reaction with 1,3-butadiene	-36.6
C=C(CCO)C1CC1 + C=CC=C → OCCC1(C2CC2)CC=CCC1	Diels-Alder reaction with 1,3-butadiene	-34.8
C=C(CCO)C1CC1 + BrBr → OCCC(Br)(CBr)C1CC1	addition of bromine to the C=C bond	-27.0
C=C(CF)C1CC1 + C → C=CC1CC1 + CCF	exchange of groups with methane	4.3
C=C(CF)C1CC1 + Br → FCC(CBr)C1CC1	addition of hydrogen bromide to the C=C bond	-15.9
C=C(COC)C1CC1 + ClCl → C=C(COCCl)C1CC1 + Cl	chlorination of a saturated carbon	-32.9
C=C(COC)C1CC1 + [H][H] → C=C(COC)C(C)C	opening of the three-membered ring with hydrogen	-36.9
C=C(Cc1ccccc1)C1CC1 + ClCl → C=C(Cc1ccccc1)C1CC1Cl + Cl	chlorination of a saturated carbon	-29.2
C=C(Cc1ccccc1)C1CC1 + ClCl → C=C(Cc1ccccc1Cl)C1CC1 + Cl	chlorination of the aromatic ring	-30.0